**Conformers (calculated, isolated molecules, atoms numbered as in the SMILES, hydrogens last, ±0.1 kcal/mol)**

CSc1ccc(C#N)c(SC)c1S(=O)(=O)[C@H]1CCNCN1

conformer	shape	relative energy (kcal/mol)
1	C1-S2-C3-C4 11°; C6-C9-S10-C11 83°; C9-C12-S13-O14 42°; C12-S13-C16-C17 178°; S13 on C16 equatorial	0.00
2	C1-S2-C3-C4 -18°; C6-C9-S10-C11 58°; C9-C12-S13-O14 -149°; C12-S13-C16-C17 176°; S13 on C16 equatorial	1.90
3	C1-S2-C3-C4 -89°; C6-C9-S10-C11 82°; C9-C12-S13-O14 35°; C12-S13-C16-C17 179°; S13 on C16 equatorial	3.19
4	C1-S2-C3-C4 85°; C6-C9-S10-C11 58°; C9-C12-S13-O14 -141°; C12-S13-C16-C17 177°; S13 on C16 equatorial	3.83
5	C1-S2-C3-C4 104°; C6-C9-S10-C11 -126°; C9-C12-S13-O14 -127°; C12-S13-C16-C17 174°; S13 on C16 equatorial	5.22

CSc1ccc(C(=O)NCCn2cnnn2)cc1

conformer	shape	relative energy (kcal/mol)
1	C1-S2-C3-C4 -1°; C5-C6-C7-O8 18°; C6-C7-N9-C10 177°; C7-N9-C10-C11 -65°; N9-C10-C11-N12 -53°	0.00
2	C1-S2-C3-C4 -178°; C5-C6-C7-O8 -17°; C6-C7-N9-C10 -174°; C7-N9-C10-C11 63°; N9-C10-C11-N12 49°	0.02
3	C1-S2-C3-C4 -1°; C5-C6-C7-O8 -180°; C6-C7-N9-C10 174°; C7-N9-C10-C11 -65°; N9-C10-C11-N12 -51°	0.08
4	C1-S2-C3-C4 180°; C5-C6-C7-O8 -25°; C6-C7-N9-C10 168°; C7-N9-C10-C11 -88°; N9-C10-C11-N12 -69°	1.19
5	C1-S2-C3-C4 178°; C5-C6-C7-O8 -161°; C6-C7-N9-C10 176°; C7-N9-C10-C11 76°; N9-C10-C11-N12 -177°	1.66